# Electron affinities of radicals, calculated (gas phase, 298.15 K, ±0.6 kcal/mol)

radical	anion	electron affinity (kcal/mol)
CC(C)C1CCCC1[NH]	CC(C)C1CCCC1[NH-]	22.1
O=C[C]1CCC(C2CC2)CC1c1ccccc1	O=C[C-]1CCC(C2CC2)CC1c1ccccc1	43.4
C=C(C)C1[N]C1c1ccc(C#N)cc1	C=C(C)C1[N-]C1c1ccc(C#N)cc1	46.1
[CH2]C(=O)OCSCc1ccccc1	[CH2-]C(=O)OCSCc1ccccc1	51.4
CS(=O)(=O)[C](N)C(=O)OC[N+](=O)[O-]	CS(=O)(=O)[C-](N)C(=O)OC[N+](=O)[O-]	57.9
[CH2]C(=O)CC(=O)C=CC[N+](=O)[O-]	[CH2-]C(=O)CC(=O)C=CC[N+](=O)[O-]	58.9
[CH2]S(=O)(=O)C(N)C(=O)OC[N+](=O)[O-]	[CH2-]S(=O)(=O)C(N)C(=O)OC[N+](=O)[O-]	68.8
CC#C[C](C(=O)O)C(=O)O	CC#C[C-](C(=O)O)C(=O)O	73.6
CC(=O)[CH]C(=O)C=CC[N+](=O)[O-]	CC(=O)[CH-]C(=O)C=CC[N+](=O)[O-]	77.9
CC#CC(C([O])=O)C(=O)O	CC#CC(C(=O)[O-])C(=O)O	107.2